Bond dissociation enthalpy by substituent (computed, isolated molecules, 298.15 K, ±2 kJ/mol)

substituent: molecule | product | bond dissociation enthalpy (kJ/mol)
methoxy: COc1ccc(Br)[nH]1 | COC1=CC=C(Br)[N]1 + [H] | 322.0
ethyl: CCc1ccc(Br)[nH]1 | CCC1=CC=C(Br)[N]1 + [H] | 365.2
nitro: O=[N+]([O-])c1ccc(Br)[nH]1 | O=[N+]([O-])C1=CC=C(Br)[N]1 + [H] | 396.7
dimethylamino: CN(C)c1ccc(Br)[nH]1 | CN(C)C1=CC=C(Br)[N]1 + [H] | 303.4
isopropyl: CC(C)c1ccc(Br)[nH]1 | CC(C)C1=CC=C(Br)[N]1 + [H] | 364.2
aminomethyl: NCc1ccc(Br)[nH]1 | NCC1=CC=C(Br)[N]1 + [H] | 372.9
mercapto: Sc1ccc(Br)[nH]1 | SC1=CC=C(Br)[N]1 + [H] | 349.4
hydroxy: Oc1ccc(Br)[nH]1 | OC1=CC=C(Br)[N]1 + [H] | 319.6
fluoro: Fc1ccc(Br)[nH]1 | FC1=CC=C(Br)[N]1 + [H] | 342.2
formyl: O=Cc1ccc(Br)[nH]1 | O=CC1=CC=C(Br)[N]1 + [H] | 394.0
vinyl: C=Cc1ccc(Br)[nH]1 | C=CC1=CC=C(Br)[N]1 + [H] | 354.3
acetyl: CC(=O)c1ccc(Br)[nH]1 | CC(=O)C1=CC=C(Br)[N]1 + [H] | 391.1

carboxy: C#CN1CCOC(C(=O)O)C1 | C#CN1C[CH]OC(C(=O)O)C1 + [H] | 414.1
methoxy: C#CN1CCOC(OC)C1 | C#CN1C[CH]OC(OC)C1 + [H] | 408.0
methyl: C#CN1CCOC(C)C1 | C#CN1C[CH]OC(C)C1 + [H] | 407.5
isopropyl: C#CN1CCOC(C(C)C)C1 | C#CN1C[CH]OC(C(C)C)C1 + [H] | 407.8
benzyl: C#CN1CCOC(Cc2ccccc2)C1 | C#CN1C[CH]OC(Cc2ccccc2)C1 + [H] | 407.8
ethyl: C#CN1CCOC(CC)C1 | C#CN1C[CH]OC(CC)C1 + [H] | 407.6
formyl: C#CN1CCOC(C=O)C1 | C#CN1C[CH]OC(C=O)C1 + [H] | 409.6
hydroxymethyl: C#CN1CCOC(CO)C1 | C#CN1C[CH]OC(CO)C1 + [H] | 412.4
mercapto: C#CN1CCOC(S)C1 | C#CN1C[CH]OC(S)C1 + [H] | 409.5
methylsulfonyl: C#CN1CCOC(S(C)(=O)=O)C1 | C#CN1C[CH]OC(S(C)(=O)=O)C1 + [H] | 414.9
carbamoyl: C#CN1CCOC(C(N)=O)C1 | C#CN1C[CH]OC(C(N)=O)C1 + [H] | 410.8
hydroxy: C#CN1CCOC(O)C1 | C#CN1C[CH]OC(O)C1 + [H] | 405.2